**Bond lengths and angles (calculated, isolated molecules, atoms numbered as in the SMILES, hydrogens last)**

**CN[C@H]1C[C@H]2CCC[C@H]2C1**

bond: length (Å)
C1-N2: 1.455
N2-C3: 1.453
C3-C4: 1.526
C4-C5: 1.535
C5-C6: 1.535
C6-C7: 1.529
C7-C8: 1.529
C8-C9: 1.535
C9-C10: 1.534
C10-C3: 1.522
C9-C5: 1.565

angle: value (degrees)
C1-N2-C3: 112.9
N2-C3-C4: 113.4
N2-C3-C10: 112.4
C4-C3-C10: 101.8
C3-C4-C5: 104.5
C4-C5-C6: 113.9
C4-C5-C9: 105.2
C6-C5-C9: 105.5
C5-C6-C7: 104.0
C6-C7-C8: 102.6
C7-C8-C9: 104.0
C8-C9-C10: 114.0
C8-C9-C5: 105.5
C10-C9-C5: 105.0

**CN[C@@H]1C[C@@H]2CCCCC[C@@H]2O[C@@H](/N=C/[C@@H](C)c2noc(O)n2)O1**

bond: length (Å)
C1-N2: 1.453
N2-C3: 1.429
C3-C4: 1.525
C4-C5: 1.530
C5-C6: 1.533
C6-C7: 1.529
C7-C8: 1.522
C8-C9: 1.522
C9-C10: 1.529
C10-C11: 1.517
C11-O12: 1.438
O12-C13: 1.391
C13-N14: 1.450
N14=C15: 1.266
C15-C16: 1.503
C16-C17: 1.533
C16-C18: 1.492
C18:N19: 1.302
N19:O20: 1.422
O20:C21: 1.319
C21-O22: 1.318
C21:N23: 1.294
C13-O24: 1.389
O24-C3: 1.445
C11-C5: 1.559
N23:C18: 1.380

angle: value (degrees)
C1-N2-C3: 115.0
N2-C3-C4: 109.8
N2-C3-O24: 114.5
C4-C3-O24: 113.0
C3-C4-C5: 115.5
C4-C5-C6: 108.4
C4-C5-C11: 110.8
C6-C5-C11: 115.6
C5-C6-C7: 115.4
C6-C7-C8: 115.2
C7-C8-C9: 114.6
C8-C9-C10: 114.0
C9-C10-C11: 114.5
C10-C11-O12: 105.3

**CN[C@@H]1C[C@@H]2CCCCC[C@H]2O[C@H](/N=C/[C@@H](C)c2noc(O)n2)O1**

bond: length (Å)
C1-N2: 1.460
N2-C3: 1.432
C3-C4: 1.520
C4-C5: 1.531
C5-C6: 1.532
C6-C7: 1.529
C7-C8: 1.529
C8-C9: 1.529
C9-C10: 1.529
C10-C11: 1.521
C11-O12: 1.441
O12-C13: 1.387
C13-N14: 1.449
N14=C15: 1.266
C15-C16: 1.503
C16-C17: 1.533
C16-C18: 1.491
C18:N19: 1.302
N19:O20: 1.422
O20:C21: 1.319
C21-O22: 1.319
C21:N23: 1.295
C13-O24: 1.391
O24-C3: 1.448
C11-C5: 1.529
N23:C18: 1.380

angle: value (degrees)
C1-N2-C3: 115.5
N2-C3-C4: 111.8
N2-C3-O24: 110.2
C4-C3-O24: 108.5
C3-C4-C5: 116.0
C4-C5-C6: 108.5
C4-C5-C11: 111.5
C6-C5-C11: 114.7
C5-C6-C7: 114.5
C6-C7-C8: 114.7
C7-C8-C9: 114.5
C8-C9-C10: 114.7
C9-C10-C11: 113.2
C10-C11-O12: 106.2

**CN[C@@H]1C[C@H]2CCCCNC[C@H]2NCN1**

bond: length (Å)
C1-N2: 1.452
N2-C3: 1.447
C3-C4: 1.524
C4-C5: 1.531
C5-C6: 1.537
C6-C7: 1.528
C7-C8: 1.534
C8-C9: 1.531
C9-N10: 1.469
N10-C11: 1.456
C11-C12: 1.536
C12-N13: 1.463
N13-C14: 1.449
C14-N15: 1.450
N15-C3: 1.475
C12-C5: 1.532

angle: value (degrees)
C1-N2-C3: 114.8
N2-C3-C4: 108.5
N2-C3-N15: 111.8
C4-C3-N15: 108.1
C3-C4-C5: 116.5
C4-C5-C6: 111.8
C4-C5-C12: 114.2
C6-C5-C12: 110.9
C5-C6-C7: 113.4
C6-C7-C8: 115.4
C7-C8-C9: 116.7
C8-C9-N10: 114.8
C9-N10-C11: 117.0
N10-C11-C12: 115.0

**CN[C@@H]1C[C@@H]2CCN[C@@H]2[C@@H]1CCO**

bond: length (Å)
C1-N2: 1.458
N2-C3: 1.465
C3-C4: 1.534
C4-C5: 1.540
C5-C6: 1.540
C6-C7: 1.532
C7-N8: 1.467
N8-C9: 1.474
C9-C10: 1.530
C10-C11: 1.527
C11-C12: 1.527
C12-O13: 1.411
C10-C3: 1.538
C9-C5: 1.555

angle: value (degrees)
C1-N2-C3: 113.2
N2-C3-C4: 111.7
N2-C3-C10: 110.8
C4-C3-C10: 102.3
C3-C4-C5: 106.3
C4-C5-C6: 116.2
C4-C5-C9: 105.2
C6-C5-C9: 104.1
C5-C6-C7: 103.4
C6-C7-N8: 104.6
C7-N8-C9: 103.4
N8-C9-C10: 113.6
N8-C9-C5: 106.9
C10-C9-C5: 106.0

**CN[C@@H]1C[C@@H]2CCN[C@H]2[C@H]1CCO**

bond: length (Å)
C1-N2: 1.456
N2-C3: 1.460
C3-C4: 1.562
C4-C5: 1.519
C5-C6: 1.517
C6-C7: 1.545
C7-N8: 1.498
N8-C9: 1.465
C9-C10: 1.529
C10-C11: 1.531
C11-C12: 1.524
C12-O13: 1.409
C10-C3: 1.562
C9-C5: 1.510

angle: value (degrees)
C1-N2-C3: 112.4
N2-C3-C4: 110.3
N2-C3-C10: 110.4
C4-C3-C10: 107.1
C3-C4-C5: 103.4
C4-C5-C6: 126.5
C4-C5-C9: 101.2
C6-C5-C9: 101.3
C5-C6-C7: 100.5
C6-C7-N8: 106.7
C7-N8-C9: 105.8
N8-C9-C10: 125.2
N8-C9-C5: 104.1
C10-C9-C5: 103.5